# Calculated enthalpies of isomers of C15H26 (isolated molecules, 298.15 K, machine-learned potential, ±0.011 eV)

isomer: ΔH relative to the lowest isomer listed (eV)
C1CC[C@H]2CCCC[C@@]23CCC[C@@H]3CC1: 0.092
C1CC[C@H]2CCCC[C@@]23CCC[C@H]3CC1: 0.086
C1CC[C@H]2CCCC[C@]23CCC[C@H]3CC1: 0.034
C1CC[C@H]2CCCC[C@]23CCC[C@@H]3CC1: 0.000